Conformers (calculated, isolated molecules, atoms numbered as in the SMILES, hydrogens last, ±0.1 kcal/mol):

**Clc1ccc(C=C=CCBr)cc1**

| conformer | shape | relative energy (kcal/mol) |
| --- | --- | --- |
| 1 | C4-C5-C6-C7 -176°; C7-C8-C9-Br10 112° | 0.00 |
| 2 | C4-C5-C6-C7 -180°; C7-C8-C9-Br10 114° | 0.40 |

**C[C@@H](Oc1ccc2c(c1)CC[C@@H](Cl)N2)S(=O)(=O)C1CCCCC1**

| conformer | shape | relative energy (kcal/mol) |
| --- | --- | --- |
| 1 | C1-C2-O3-C4 -137°; C2-O3-C4-C5 152°; C1-C2-S15-O16 -170°; C2-S15-C18-C19 -65°; S15 on C18 equatorial | 0.00 |
| 2 | C1-C2-O3-C4 -148°; C2-O3-C4-C5 -19°; C1-C2-S15-O16 142°; C2-S15-C18-C19 -172°; S15 on C18 equatorial | 0.12 |
| 3 | C1-C2-O3-C4 -158°; C2-O3-C4-C5 -144°; C1-C2-S15-O16 -168°; C2-S15-C18-C19 173°; S15 on C18 equatorial | 1.23 |
| 4 | C1-C2-O3-C4 24°; C2-O3-C4-C5 66°; C1-C2-S15-O16 70°; C2-S15-C18-C19 -154°; S15 on C18 equatorial | 1.38 |
| 5 | C1-C2-O3-C4 -89°; C2-O3-C4-C5 -173°; C1-C2-S15-O16 154°; C2-S15-C18-C19 -177°; S15 on C18 equatorial | 2.11 |

**C[C@@H](Oc1ccc2c(c1)CC[C@H](Cl)N2)S(=O)(=O)C1CCCCC1**

| conformer | shape | relative energy (kcal/mol) |
| --- | --- | --- |
| 1 | C1-C2-O3-C4 23°; C2-O3-C4-C5 79°; C1-C2-S15-O16 -57°; C2-S15-C18-C19 -60°; S15 on C18 axial | 0.00 |
| 2 | C1-C2-O3-C4 25°; C2-O3-C4-C5 65°; C1-C2-S15-O16 -56°; C2-S15-C18-C19 -148°; S15 on C18 axial | 0.38 |
| 3 | C1-C2-O3-C4 -157°; C2-O3-C4-C5 -116°; C1-C2-S15-O16 9°; C2-S15-C18-C19 68°; S15 on C18 axial | 0.82 |
| 4 | C1-C2-O3-C4 -138°; C2-O3-C4-C5 48°; C1-C2-S15-O16 73°; C2-S15-C18-C19 -63°; S15 on C18 equatorial | 0.99 |
| 5 | C1-C2-O3-C4 -155°; C2-O3-C4-C5 68°; C1-C2-S15-O16 14°; C2-S15-C18-C19 -169°; S15 on C18 equatorial | 4.21 |

**CC(=O)Nc1cccc(CC(C)(C)C)c1**

| conformer | shape | relative energy (kcal/mol) |
| --- | --- | --- |
| 1 | C1-C2-N4-C5 179°; C2-N4-C5-C6 -172°; C8-C9-C10-C11 91°; C9-C10-C11-C12 60° | 0.00 |
| 2 | C1-C2-N4-C5 177°; C2-N4-C5-C6 -175°; C8-C9-C10-C11 90°; C9-C10-C11-C12 61° | 0.03 |
| 3 | C1-C2-N4-C5 176°; C2-N4-C5-C6 4°; C8-C9-C10-C11 -90°; C9-C10-C11-C12 61° | 0.19 |
| 4 | C1-C2-N4-C5 177°; C2-N4-C5-C6 5°; C8-C9-C10-C11 90°; C9-C10-C11-C12 61° | 0.21 |
| 5 | C1-C2-N4-C5 179°; C2-N4-C5-C6 -3°; C8-C9-C10-C11 89°; C9-C10-C11-C12 -180° | 0.28 |

**CC(=O)OCN(C)C**

| conformer | shape | relative energy (kcal/mol) |
| --- | --- | --- |
| 1 | C1-C2-O4-C5 180°; C2-O4-C5-N6 -179°; O4-C5-N6-C7 -65° | 0.00 |
| 2 | C1-C2-O4-C5 178°; C2-O4-C5-N6 177°; O4-C5-N6-C7 -65° | 0.05 |
| 3 | C1-C2-O4-C5 -179°; C2-O4-C5-N6 -178°; O4-C5-N6-C7 -68° | 2.95 |
| 4 | C1-C2-O4-C5 0°; C2-O4-C5-N6 -180°; O4-C5-N6-C7 -64° | 6.79 |

**NC(=O)COC(=O)NCCO**

| conformer | shape | relative energy (kcal/mol) |
| --- | --- | --- |
| 1 | H12-N1-C2-O3 -164°; N1-C2-C4-O5 -164°; C2-C4-O5-C6 65°; C4-O5-C6-O7 15°; O5-C6-N8-C9 13°; hydrogen bond O11-H···O3 1.93 Å | 0.00 |
| 2 | H12-N1-C2-O3 -3°; N1-C2-C4-O5 6°; C2-C4-O5-C6 89°; C4-O5-C6-O7 2°; O5-C6-N8-C9 167° | 0.53 |
| 3 | H12-N1-C2-O3 -180°; N1-C2-C4-O5 5°; C2-C4-O5-C6 -172°; C4-O5-C6-O7 -1°; O5-C6-N8-C9 171°; hydrogen bond O11-H···O7 1.90 Å | 0.64 |
| 4 | H12-N1-C2-O3 -6°; N1-C2-C4-O5 -2°; C2-C4-O5-C6 -87°; C4-O5-C6-O7 -1°; O5-C6-N8-C9 -11°; hydrogen bond N1-H···O11 2.09 Å | 0.68 |
| 5 | H12-N1-C2-O3 180°; N1-C2-C4-O5 -6°; C2-C4-O5-C6 170°; C4-O5-C6-O7 -1°; O5-C6-N8-C9 -171° | 1.15 |